# Computed conformers of CS[C@H]1CC(=O)N(Cc2ccccc2)C1 (isolated molecules, atoms numbered as in the SMILES, hydrogens last, ±0.1 kcal/mol)

| conformer | shape | ΔE (kcal/mol) |
| --- | --- | --- |
| 1 | C1-S2-C3-C4 -61°; C5-N7-C8-C9 96°; N7-C8-C9-C10 97° | 0.00 |
| 2 | C1-S2-C3-C4 69°; C5-N7-C8-C9 92°; N7-C8-C9-C10 -73° | 0.76 |
| 3 | C1-S2-C3-C4 -58°; C5-N7-C8-C9 -100°; N7-C8-C9-C10 -112° | 0.78 |
| 4 | C1-S2-C3-C4 178°; C5-N7-C8-C9 93°; N7-C8-C9-C10 103° | 0.79 |
| 5 | C1-S2-C3-C4 -55°; C5-N7-C8-C9 94°; N7-C8-C9-C10 106° | 0.99 |